Calculated geometry (isolated molecules, Å, at the energy minimum):

CC(C)(C)C/C=C\CC(=O)N=[N+]=[N-], C9H15N3O:

28
CC(C)(C)C/C=C\CC(=O)N=[N+]=[N-] C9H15N3O
C -0.1267 1.3240 -0.4574
C -0.6275 -1.8017 1.0336
N -0.5886 2.1929 5.1146
C -0.4509 -1.7329 -0.2882
H -0.7850 -0.5141 -3.3069
H 1.6462 0.2642 -3.2235
H -1.2372 1.1602 -2.9784
H 1.1391 -0.7095 1.6386
H 0.7325 1.4731 0.2011
H -0.4086 2.2982 -0.8595
H -1.8675 -0.1332 -1.9613
C 0.2505 -1.1713 2.0656
C 0.6382 -1.0072 -1.0181
H -1.4848 -2.3425 1.4139
H 1.5056 -0.8540 -0.3728
C -0.9903 0.2056 -2.5122
N 0.4303 0.5229 3.7744
C 0.2178 0.3623 -1.5918
H 2.2766 1.0288 -1.7609
H 0.6101 -1.9130 2.7846
O -1.6364 0.1621 2.7830
H -0.9592 0.9519 0.1401
H 0.9770 -1.6315 -1.8496
C 1.3918 0.9214 -2.3906
N -0.1477 1.3944 4.4598
H 1.1469 1.9034 -2.7974
H -1.1835 -2.2372 -0.9078
C -0.4688 -0.1173 2.8669

Rotational constants (GHz): 1.435, 0.381, 0.344

CC(C)(C)C/C=C/CC(=O)O, C9H16O2:

27
CC(C)(C)C/C=C/CC(=O)O C9H16O2
H -1.5441 2.4387 1.7407
C 1.4818 -0.6902 -3.3661
O 1.3314 -0.5601 -4.7020
H 2.1448 -0.1530 -5.0254
C -1.6174 1.4677 1.2496
H -1.6472 1.6430 0.1743
H 1.2178 -1.7813 -0.7962
H -1.3332 -0.0389 3.5176
H -1.4874 -1.2729 1.4174
H -0.6169 -0.8441 -3.1086
H -0.3119 1.3961 3.6491
O 2.4722 -0.3300 -2.7884
C -0.5748 -0.8178 1.0196
C -0.6235 -0.8375 -0.4755
H 0.9842 2.2175 1.6462
C -0.4344 0.5856 1.6426
H 0.8892 1.3631 0.1021
C -0.4128 0.4261 3.1605
H -2.5623 1.0099 1.5485
H 0.2430 -2.3645 -3.1418
C 0.8674 1.2365 1.1840
H -1.4941 -0.3948 -0.9508
C 0.2779 -1.3470 -2.7424
C 0.3339 -1.3474 -1.2494
H 1.7274 0.6259 1.4641
H 0.2634 -1.4325 1.3577
H 0.4257 -0.1982 3.4729

Rotational constants (GHz): 2.418, 0.423, 0.406